Reaction enthalpies from bond strengths, computed (isolated molecules, 298.15 K, bond dissociation enthalpies in kcal/mol, ±0.5 kcal/mol)

C=CC(C=O)C(=C)C + [H][H] -> C=C(C)CC=O + C=C; broken C-C in C=CC(C=O)C(=C)C 80.5, H-H in [H][H] 104.1; formed C-H in C=C(C)CC=O 81.7, C-H in C=C 110.5; ΔH 184.6 - 192.2 = -7.6 kcal/mol